Bonds broken and formed (calculated, isolated molecules, 298.15 K, bond dissociation enthalpies in kJ/mol, ±2 kJ/mol)

CCCC(=O)NCS + ClCl → CCC(Cl)C(=O)NCS + Cl; broken C-H in CCCC(=O)NCS 394.1, Cl-Cl in ClCl 242.0; formed C-Cl in CCC(Cl)C(=O)NCS 331.1, H-Cl in Cl 431.1; ΔH 636.1 - 762.2 = -126.1 kJ/mol

COC(N)C(=O)NC[N+](=O)[O-] + N → NC[N+](=O)[O-] + COC(N)C(N)=O; broken C-N in COC(N)C(=O)NC[N+](=O)[O-] 418.3, N-H in N 448.6; formed C-N in NC[N+](=O)[O-] 372.2, N-H in COC(N)C(N)=O 480.3; ΔH 866.9 - 852.5 = 14.4 kJ/mol

CC(=O)Nc1cccc2cc([N+](=O)[O-])[nH]c12 + N → N[N+](=O)[O-] + CC(=O)Nc1cccc2cc[nH]c12; broken N-C in CC(=O)Nc1cccc2cc([N+](=O)[O-])[nH]c12 327.3, N-H in N 448.6; formed N-N in N[N+](=O)[O-] 215.4, C-H in CC(=O)Nc1cccc2cc[nH]c12 496.9; ΔH 775.9 - 712.3 = 63.6 kJ/mol